## Geometry, computed (gas phase, Å, at the energy minimum)

35
C12H22O
H 4.345 -2.098 -0.644
C 0.920 1.308 -0.092
H -4.785 2.611 1.245
H 3.108 -0.095 0.021
H -4.182 2.923 -1.194
H 3.870 -2.886 0.864
H 1.814 -2.765 -2.250
C 1.841 -1.815 -1.715
O -0.311 3.212 -0.637
H -3.553 2.132 2.415
C 1.171 -2.937 0.413
C 2.313 -0.687 0.482
H 1.755 1.765 -0.611
H 0.862 -1.345 -1.809
H -4.156 0.966 1.235
C 3.579 -2.715 -0.173
H 1.400 -3.085 1.470
C -3.884 2.013 1.383
C -3.300 2.303 -1.036
H -1.303 1.543 1.683
C 1.052 0.113 0.494
H 2.616 -0.887 1.515
H 2.571 -1.170 -2.207
H 1.155 -3.915 -0.069
H 0.203 -0.317 1.012
C -2.800 2.431 0.398
H -3.579 1.268 -1.247
C -0.314 2.124 -0.091
H 3.561 -3.679 -0.683
H -2.539 3.476 0.578
H -1.727 0.563 0.300
H -2.538 2.609 -1.749
C -1.546 1.595 0.617
C 2.213 -2.039 -0.252
H 0.168 -2.517 0.336
SMILES: CC(C)CC(=O)/C=C/CC(C)(C)C